Distorted molecules, calculated positions (Å), relaxed positions (Å), forces (eV/Å, ±0.009) and work on the way back, half of force times distance (eV). Atoms in the order of the SMILES, hydrogens last

CC(=O)C[C@@H]1N[C@@H]1[C@@H]1CO1

atom x y z x0 y0 z0 Fx Fy Fz work
C1 3.030 -0.621 -0.624 3.004 -0.564 -0.624 -0.300 4.121 2.344 0.121
C2 1.602 -0.115 -1.006 1.606 -0.139 -0.988 2.254 -0.633 1.579 0.026
O3 1.123 -0.540 -2.003 1.034 -0.575 -1.963 -1.398 -0.346 -1.798 0.032
C4 0.925 0.824 -0.040 0.946 0.851 -0.049 -0.076 0.328 -0.034 0.004
C5 -0.402 1.375 -0.594 -0.386 1.334 -0.546 -0.137 -1.354 1.650 0.066
N6 -1.498 1.766 0.383 -1.451 1.704 0.410 1.088 -1.797 0.023 0.082
C7 -1.585 0.485 -0.420 -1.595 0.503 -0.421 -1.212 2.007 -1.951 0.025
C8 -1.523 -0.843 0.208 -1.544 -0.846 0.211 -0.534 -1.101 1.519 0.010
C9 -2.409 -1.109 1.383 -2.378 -1.163 1.369 2.247 -4.919 -1.306 0.177
O10 -0.954 -0.983 1.582 -0.972 -0.919 1.523 -1.405 0.645 -1.359 0.073
H11 3.765 0.294 -0.613 3.665 0.302 -0.612 -1.337 -1.531 -0.017 0.061
H12 3.386 -1.291 -1.310 3.367 -1.295 -1.340 0.625 -1.801 -1.563 0.021
H13 3.029 -0.987 0.419 3.011 -0.990 0.379 0.047 -0.058 -0.566 0.011
H14 1.645 1.627 0.111 1.629 1.690 0.107 -0.013 0.245 0.160 0.008
H15 0.871 0.283 0.941 0.843 0.358 0.921 -0.373 0.533 -0.812 0.033
H16 -0.327 2.003 -1.456 -0.339 1.996 -1.402 -0.023 0.185 -0.292 -0.008
H17 -1.136 1.395 1.286 -1.155 1.397 1.335 -0.356 0.673 -0.390 -0.005
H18 -2.412 0.548 -1.240 -2.346 0.586 -1.198 1.584 -0.232 1.527 0.080
H19 -1.275 -1.683 -0.483 -1.243 -1.656 -0.446 -0.176 0.701 0.757 0.021
H20 -2.744 -2.229 1.533 -2.680 -2.184 1.553 0.578 2.346 -0.331 0.068
H21 -3.041 -0.434 1.822 -3.014 -0.387 1.777 -1.083 1.987 0.857 0.013

Sum of the work: 0.917 eV. Energy above the relaxed shape: 0.941 eV

CCCSSCc1ccncc1

atom x y z x0 y0 z0 Fx Fy Fz work
C1 3.127 -0.106 0.494 3.127 -0.106 0.494 -0.024 0.053 -0.030 0.000
C2 2.138 -1.263 0.422 2.138 -1.263 0.422 0.030 0.011 0.013 0.000
C3 1.178 -1.084 -0.737 1.178 -1.084 -0.737 -0.029 0.000 -0.012 0.000
S4 -0.074 -2.395 -0.889 -0.074 -2.395 -0.889 0.009 -0.006 -0.007 0.000
S5 -1.116 -2.295 0.850 -1.116 -2.295 0.850 0.003 0.043 0.009 0.000
C6 -2.450 -1.104 0.473 -2.450 -1.104 0.473 -0.075 -0.091 -0.186 0.000
C7 -1.921 0.246 0.111 -1.921 0.246 0.111 -0.735 -1.573 0.099 0.000
C8 -1.915 0.684 -1.209 -1.915 0.684 -1.209 -0.049 -0.050 -0.210 0.000
C9 -1.336 1.914 -1.511 -1.336 1.914 -1.511 -0.441 -0.018 -2.637 0.000
N10 -0.783 2.718 -0.602 -0.783 2.718 -0.602 -0.758 0.178 -5.788 0.000
C11 -0.941 2.095 0.449 -0.808 2.295 0.667 6.658 10.257 10.088 2.568
C12 -1.354 1.085 1.068 -1.354 1.085 1.068 -3.365 -6.927 0.720 0.000
H13 3.722 -0.039 -0.417 3.722 -0.039 -0.417 -0.007 -0.009 0.012 0.000
H14 3.811 -0.224 1.332 3.811 -0.224 1.332 0.007 -0.009 0.013 0.000
H15 2.603 0.844 0.618 2.603 0.844 0.618 0.019 -0.030 0.006 0.000
H16 2.665 -2.211 0.312 2.665 -2.211 0.312 -0.009 -0.003 0.002 0.000
H17 1.566 -1.320 1.349 1.566 -1.320 1.349 -0.002 -0.006 -0.002 0.000
H18 0.675 -0.118 -0.688 0.675 -0.118 -0.688 0.017 -0.013 -0.002 0.000
H19 1.705 -1.134 -1.693 1.705 -1.134 -1.693 0.002 0.001 0.001 0.000
H20 -3.067 -1.514 -0.322 -3.067 -1.514 -0.322 -0.035 -0.060 -0.010 0.000
H21 -3.035 -1.069 1.393 -3.035 -1.069 1.393 -0.006 0.023 0.014 0.000
H22 -2.335 0.072 -1.995 -2.335 0.072 -1.995 0.023 0.040 0.018 0.000
H23 -1.314 2.266 -2.534 -1.314 2.266 -2.534 -0.085 -0.123 -0.128 0.000
H24 -0.363 2.960 1.397 -0.363 2.960 1.397 -1.401 -2.245 -1.863 0.000
H25 -1.322 0.793 2.109 -1.322 0.793 2.109 0.253 0.555 -0.121 0.000

Sum of the work: 2.568 eV. Energy above the relaxed shape: 3.001 eV

OCC[C@@H]1C=C1c1ccco1

atom x y z x0 y0 z0 Fx Fy Fz work
O1 0.851 -1.143 -1.809 0.851 -1.143 -1.809 0.009 -0.013 0.046 0.000
C2 1.779 -1.837 -0.979 1.779 -1.837 -0.979 -0.006 0.012 -0.038 0.000
C3 1.328 -1.721 0.459 1.328 -1.721 0.459 -0.051 -0.023 -0.039 0.000
C4 1.330 -0.295 0.969 1.330 -0.295 0.969 -0.026 -0.006 0.056 0.000
C5 0.650 0.079 2.253 0.650 0.079 2.253 0.444 -0.287 0.279 0.000
C6 0.057 0.472 1.161 0.057 0.472 1.161 2.051 -1.218 2.224 0.000
C7 -0.975 1.104 0.601 -1.002 1.114 0.468 -3.359 1.793 -7.835 0.575
C8 -1.277 1.221 -0.863 -1.277 1.221 -0.863 0.528 -0.153 3.127 0.000
C9 -2.487 1.970 -0.962 -2.487 1.970 -0.962 0.796 -0.485 0.033 0.000
C10 -2.853 2.260 0.313 -2.853 2.260 0.313 0.264 -0.168 0.177 0.000
O11 -1.968 1.749 1.202 -1.968 1.749 1.202 -0.749 0.545 1.904 0.000
H12 1.140 -1.234 -2.718 1.140 -1.234 -2.718 0.007 -0.005 -0.022 0.000
H13 2.779 -1.404 -1.087 2.779 -1.404 -1.087 0.001 0.002 0.004 0.000
H14 1.832 -2.890 -1.270 1.832 -2.890 -1.270 0.001 0.001 0.008 0.000
H15 0.327 -2.145 0.562 0.327 -2.145 0.562 0.007 0.005 0.003 0.000
H16 2.003 -2.331 1.066 2.003 -2.331 1.066 0.006 0.027 0.007 0.000
H17 2.219 0.267 0.679 2.219 0.267 0.679 -0.022 0.021 -0.021 0.000
H18 0.668 0.026 3.325 0.668 0.026 3.325 0.017 0.005 -0.035 0.000
H19 -0.680 0.786 -1.645 -0.680 0.786 -1.645 0.032 -0.022 0.041 0.000
H20 -3.014 2.254 -1.855 -3.014 2.254 -1.855 0.015 -0.012 0.016 0.000
H21 -3.680 2.800 0.735 -3.680 2.800 0.735 0.036 -0.019 0.066 0.000

Sum of the work: 0.575 eV. Energy above the relaxed shape: 0.611 eV

C[S@@](=O)[C@H](C=O)/C=C\c1ccc(C(F)(F)F)cc1

atom x y z x0 y0 z0 Fx Fy Fz work
C1 -2.489 -2.192 -2.510 -2.587 -2.124 -2.562 -13.945 7.362 -3.628 1.028
S2 -2.816 -0.904 -1.206 -2.828 -0.954 -1.226 0.612 -2.925 0.170 0.068
O3 -2.474 -1.692 0.033 -2.463 -1.659 0.023 -0.334 1.095 -0.393 0.018
C4 -1.427 0.172 -1.653 -1.410 0.193 -1.648 1.136 0.783 0.284 0.019
C5 -2.009 1.047 -2.772 -1.959 1.068 -2.752 0.388 1.024 -0.676 0.014
O6 -1.843 0.878 -3.976 -1.828 0.816 -3.926 -0.260 -0.112 1.842 0.048
C7 -0.124 -0.501 -2.069 -0.145 -0.490 -2.017 -1.727 1.194 2.074 0.079
C8 0.947 -0.618 -1.303 0.949 -0.608 -1.250 0.055 1.725 2.066 0.063
C9 1.181 -0.051 0.085 1.152 -0.120 0.124 -1.959 -1.798 -0.841 0.074
C10 2.358 0.528 0.518 2.364 0.516 0.425 2.101 -0.050 -6.440 0.306
C11 2.628 1.064 1.675 2.605 1.021 1.690 -1.648 0.040 3.235 0.042
C12 1.630 0.896 2.679 1.638 0.879 2.683 0.785 0.133 1.857 0.006
C13 1.904 1.448 4.116 1.922 1.442 4.043 0.050 -1.252 -1.999 0.077
F14 0.843 1.160 4.920 0.948 1.185 4.917 1.620 0.723 -0.231 0.094
F15 3.072 0.930 4.646 3.058 0.948 4.555 -1.811 0.722 -0.266 0.031
F16 2.079 2.767 3.974 2.074 2.775 3.999 -0.148 -0.157 1.052 0.013
C17 0.472 0.209 2.435 0.446 0.224 2.411 -0.096 -0.306 -3.260 0.038
C18 0.226 -0.262 1.023 0.204 -0.279 1.135 -1.950 -0.355 4.496 0.276
H19 -3.437 -2.857 -2.468 -3.423 -2.816 -2.510 1.854 0.905 0.039 0.031
H20 -1.711 -2.600 -2.403 -1.650 -2.648 -2.389 10.962 -5.741 1.833 0.485
H21 -2.572 -1.591 -3.533 -2.583 -1.598 -3.515 0.364 -1.416 1.924 0.020
H22 -1.299 0.772 -0.688 -1.323 0.774 -0.729 -0.137 -0.482 -1.375 0.029
H23 -2.567 1.951 -2.387 -2.538 1.945 -2.423 0.170 -0.740 -0.410 0.012
H24 -0.094 -0.812 -3.049 -0.097 -0.855 -3.034 0.054 -0.852 -1.989 0.003
H25 1.786 -1.045 -1.721 1.822 -1.053 -1.716 1.796 -0.920 -0.988 0.034
H26 3.081 0.664 -0.365 3.113 0.625 -0.349 -0.607 -0.165 1.589 0.006
H27 3.535 1.545 1.843 3.538 1.521 1.911 1.285 0.755 0.491 0.010
H28 -0.284 0.076 3.185 -0.290 0.093 3.190 -0.064 -0.152 0.113 -0.001
H29 -0.732 -0.875 0.947 -0.710 -0.823 0.938 1.457 0.962 -0.569 0.044

Sum of the work: 2.967 eV. Energy above the relaxed shape: 2.760 eV

CC(=O)OCC(=O)O/N=C/Br

atom x y z x0 y0 z0 Fx Fy Fz work
C1 2.824 1.937 -0.525 2.824 1.910 -0.539 0.009 -0.866 0.252 0.010
C2 1.835 0.877 -0.071 1.871 0.873 -0.039 3.309 -2.874 1.570 0.090
O3 2.145 -0.275 0.305 2.140 -0.258 0.260 -0.730 2.695 -1.256 0.053
O4 0.619 1.337 0.032 0.613 1.375 0.040 -0.773 1.423 -0.482 0.027
C5 -0.334 0.407 0.357 -0.373 0.423 0.380 -2.092 -0.864 1.748 0.054
C6 -0.661 -0.467 -0.821 -0.668 -0.439 -0.833 1.441 -0.208 -4.028 0.016
O7 -0.137 -0.365 -1.951 -0.148 -0.326 -1.897 -1.491 -0.138 3.620 0.103
O8 -1.611 -1.439 -0.681 -1.618 -1.419 -0.678 0.120 0.663 0.938 0.008
N9 -2.182 -1.375 0.649 -2.192 -1.412 0.613 -1.986 -3.138 -0.679 0.080
C10 -3.039 -2.397 0.710 -3.036 -2.356 0.682 1.336 1.794 -1.356 0.058
Br11 -4.015 -2.557 2.280 -3.973 -2.592 2.273 0.028 -0.128 -0.040 0.003
H12 3.872 1.628 -0.405 3.841 1.547 -0.433 -0.611 -0.086 0.219 0.010
H13 2.628 2.865 -0.012 2.688 2.841 0.006 -0.037 0.232 0.146 -0.003
H14 2.660 2.087 -1.569 2.607 2.101 -1.589 -0.170 0.261 -0.771 0.014
H15 -0.092 -0.205 1.253 -0.057 -0.203 1.210 0.280 0.231 -0.793 0.022
H16 -1.265 0.924 0.697 -1.262 0.975 0.671 0.760 -0.088 -0.622 0.007
H17 -3.299 -3.081 -0.176 -3.255 -3.042 -0.125 0.612 1.091 1.532 0.074

Sum of the work: 0.627 eV. Energy above the relaxed shape: 0.646 eV